Calculated positions (Å) and forces (eV/Å, ±0.009), a distorted molecule. Atoms in the order of the SMILES, hydrogens last

**CC(=O)C/C=C/C=C\F**

Energy above the relaxed shape: 2.850 eV

Positions:
C1 1.728 -0.699 -1.931
C2 1.057 0.691 -1.844
O3 1.828 1.681 -2.256
C4 -0.248 0.809 -1.520
C5 -0.417 0.908 -0.007
C6 -0.835 -0.045 0.911
C7 -0.802 0.069 2.438
C8 -1.443 -0.933 3.191
F9 -2.051 -1.967 2.604
H10 1.351 -1.354 -2.849
H11 2.887 -0.622 -2.149
H12 1.444 -1.295 -1.067
H13 -0.892 -0.250 -1.768
H14 -0.619 1.637 -1.902
H15 0.165 1.770 0.531
H16 -1.316 -0.989 0.463
H17 -0.405 1.016 2.692
H18 -1.312 -0.848 4.233

Forces:
C1 0.866 -0.672 -2.027
C2 10.128 1.250 -4.504
O3 -3.694 -3.381 2.044
C4 -5.690 -5.654 4.051
C5 1.688 0.310 3.621
C6 -0.752 -0.603 -1.319
C7 -2.288 -3.075 -2.860
C8 2.402 3.576 -2.532
F9 0.316 0.273 0.630
H10 0.316 1.671 1.684
H11 -2.448 0.029 0.968
H12 0.434 -0.096 0.213
H13 1.684 3.033 0.116
H14 -2.193 3.631 -2.163
H15 -1.213 -1.166 -1.406
H16 0.741 1.377 0.875
H17 0.380 0.355 1.419
H18 -0.675 -0.860 1.192